## Conformers (computed, isolated molecules, atoms numbered as in the SMILES, hydrogens last, ±0.4 kJ/mol)

### CP(C)CC[C@H](Cl)C1CCC1

{"conformer": "1", "shape": "C1-P2-C4-C5 -178°; P2-C4-C5-C6 -67°; C4-C5-C6-Cl7 -66°; C5-C6-C8-C9 -174°", "delta_e_kj_per_mol": 0.00}
{"conformer": "2", "shape": "C1-P2-C4-C5 -179°; P2-C4-C5-C6 178°; C4-C5-C6-Cl7 63°; C5-C6-C8-C9 -167°", "delta_e_kj_per_mol": 2.47}
{"conformer": "3", "shape": "C1-P2-C4-C5 -76°; P2-C4-C5-C6 -175°; C4-C5-C6-Cl7 -64°; C5-C6-C8-C9 65°", "delta_e_kj_per_mol": 2.90}
{"conformer": "4", "shape": "C1-P2-C4-C5 -175°; P2-C4-C5-C6 -173°; C4-C5-C6-Cl7 -65°; C5-C6-C8-C9 -74°", "delta_e_kj_per_mol": 4.61}
{"conformer": "5", "shape": "C1-P2-C4-C5 179°; P2-C4-C5-C6 -175°; C4-C5-C6-Cl7 -63°; C5-C6-C8-C9 -74°", "delta_e_kj_per_mol": 5.16}

### C#Cc1cc([C@H](CO)B(O)O)cnn1

{"conformer": "1", "shape": "C4-C5-C6-C7 67°; C5-C6-C7-O8 177°; C6-C7-O8-H20 -75°; C5-C6-B9-O10 156°; C6-B9-O10-H21 -1°; hydrogen bond O10-H···O8 1.92 Å", "delta_e_kj_per_mol": 0.00}
{"conformer": "2", "shape": "C4-C5-C6-C7 -116°; C5-C6-C7-O8 179°; C6-C7-O8-H20 174°; C5-C6-B9-O10 -119°; C6-B9-O10-H21 -5°", "delta_e_kj_per_mol": 0.90}
{"conformer": "3", "shape": "C4-C5-C6-C7 60°; C5-C6-C7-O8 179°; C6-C7-O8-H20 72°; C5-C6-B9-O10 -67°; C6-B9-O10-H21 178°; hydrogen bond O8-H···O11 2.25 Å", "delta_e_kj_per_mol": 8.53}
{"conformer": "4", "shape": "C4-C5-C6-C7 60°; C5-C6-C7-O8 -179°; C6-C7-O8-H20 178°; C5-C6-B9-O10 71°; C6-B9-O10-H21 -180°", "delta_e_kj_per_mol": 9.51}
{"conformer": "5", "shape": "C4-C5-C6-C7 -117°; C5-C6-C7-O8 -180°; C6-C7-O8-H20 176°; C5-C6-B9-O10 73°; C6-B9-O10-H21 -179°", "delta_e_kj_per_mol": 10.30}

### NCc1cnnc(O)c1

{"conformer": "1", "shape": "H10-N1-C2-C3 -170°; N1-C2-C3-C4 -162°; N6-C7-O8-H15 0°", "delta_e_kj_per_mol": 0.00}
{"conformer": "2", "shape": "H10-N1-C2-C3 -70°; N1-C2-C3-C4 -45°; N6-C7-O8-H15 0°", "delta_e_kj_per_mol": 2.10}
{"conformer": "3", "shape": "H10-N1-C2-C3 -57°; N1-C2-C3-C4 -77°; N6-C7-O8-H15 0°", "delta_e_kj_per_mol": 2.92}
{"conformer": "4", "shape": "H10-N1-C2-C3 74°; N1-C2-C3-C4 -159°; N6-C7-O8-H15 180°", "delta_e_kj_per_mol": 23.70}
{"conformer": "5", "shape": "H10-N1-C2-C3 -56°; N1-C2-C3-C4 -76°; N6-C7-O8-H15 -179°", "delta_e_kj_per_mol": 28.82}

### O=C/C(=C/c1nn[nH]n1)[C@H]1CCC[C@H](B(O)O)O1

{"conformer": "1", "shape": "O1-C2-C3-C4 10°; C3-C4-C5-N6 -12°; C2-C3-C10-C11 -86°; C13-C14-B15-O16 -152°; C14-B15-O16-H30 2°; C3 on C10 equatorial; B15 on C14 axial; hydrogen bond O16-H···O18 2.29 Å", "delta_e_kj_per_mol": 0.00}
{"conformer": "2", "shape": "O1-C2-C3-C4 177°; C3-C4-C5-N6 35°; C2-C3-C10-C11 92°; C13-C14-B15-O16 34°; C14-B15-O16-H30 -5°; C3 on C10 equatorial; B15 on C14 axial; hydrogen bond O17-H···O18 2.27 Å", "delta_e_kj_per_mol": 3.38}
{"conformer": "3", "shape": "O1-C2-C3-C4 7°; C3-C4-C5-N6 -12°; C2-C3-C10-C11 -85°; C13-C14-B15-O16 -143°; C14-B15-O16-H30 -178°; C3 on C10 equatorial; B15 on C14 axial", "delta_e_kj_per_mol": 10.81}
{"conformer": "4", "shape": "O1-C2-C3-C4 8°; C3-C4-C5-N6 169°; C2-C3-C10-C11 -88°; C13-C14-B15-O16 -141°; C14-B15-O16-H30 -176°; C3 on C10 equatorial; B15 on C14 axial", "delta_e_kj_per_mol": 15.03}
{"conformer": "5", "shape": "O1-C2-C3-C4 7°; C3-C4-C5-N6 -9°; C2-C3-C10-C11 -87°; C13-C14-B15-O16 -111°; C14-B15-O16-H30 179°", "delta_e_kj_per_mol": 30.38}

### O=C/C(=C\c1nn[nH]n1)[C@H]1CCC[C@H](B(O)O)O1

{"conformer": "1", "shape": "O1-C2-C3-C4 -159°; C3-C4-C5-N6 -175°; C2-C3-C10-C11 55°; C13-C14-B15-O16 -121°; C14-B15-O16-H30 -1°; C3 on C10 axial; B15 on C14 equatorial; hydrogen bond O16-H···O18 2.11 Å", "delta_e_kj_per_mol": 0.00}
{"conformer": "2", "shape": "O1-C2-C3-C4 -177°; C3-C4-C5-N6 1°; C2-C3-C10-C11 73°; C13-C14-B15-O16 -144°; C14-B15-O16-H30 -178°; C3 on C10 equatorial; B15 on C14 axial", "delta_e_kj_per_mol": 14.20}
{"conformer": "3", "shape": "O1-C2-C3-C4 -176°; C3-C4-C5-N6 -180°; C2-C3-C10-C11 73°; C13-C14-B15-O16 -143°; C14-B15-O16-H30 -178°; C3 on C10 equatorial; B15 on C14 axial", "delta_e_kj_per_mol": 16.45}
{"conformer": "4", "shape": "O1-C2-C3-C4 -177°; C3-C4-C5-N6 5°; C2-C3-C10-C11 70°; C13-C14-B15-O16 66°; C14-B15-O16-H30 -178°", "delta_e_kj_per_mol": 33.87}
{"conformer": "5", "shape": "O1-C2-C3-C4 -175°; C3-C4-C5-N6 -172°; C2-C3-C10-C11 67°; C13-C14-B15-O16 64°; C14-B15-O16-H30 -178°", "delta_e_kj_per_mol": 36.05}

### O=C/C(=C\c1nn[nH]n1)[C@H]1CCC[C@@H](B(O)O)O1

{"conformer": "1", "shape": "O1-C2-C3-C4 -180°; C3-C4-C5-N6 -3°; C2-C3-C10-C11 76°; C13-C14-B15-O16 -51°; C14-B15-O16-H30 -179°; C3 on C10 equatorial; B15 on C14 equatorial; hydrogen bond O17-H···O18 2.15 Å", "delta_e_kj_per_mol": 0.00}
{"conformer": "2", "shape": "O1-C2-C3-C4 -162°; C3-C4-C5-N6 -165°; C2-C3-C10-C11 -70°; C13-C14-B15-O16 -63°; C14-B15-O16-H30 -1°; C3 on C10 equatorial; B15 on C14 equatorial; hydrogen bond O17-H···O18 2.12 Å", "delta_e_kj_per_mol": 26.09}
{"conformer": "3", "shape": "O1-C2-C3-C4 -176°; C3-C4-C5-N6 2°; C2-C3-C10-C11 72°; C13-C14-B15-O16 116°; C14-B15-O16-H30 -179°; C3 on C10 equatorial; B15 on C14 equatorial", "delta_e_kj_per_mol": 28.02}
{"conformer": "4", "shape": "O1-C2-C3-C4 160°; C3-C4-C5-N6 -11°; C2-C3-C10-C11 168°; C13-C14-B15-O16 -62°; C14-B15-O16-H30 179°; C3 on C10 equatorial; B15 on C14 equatorial", "delta_e_kj_per_mol": 42.64}
{"conformer": "5", "shape": "O1-C2-C3-C4 -155°; C3-C4-C5-N6 16°; C2-C3-C10-C11 -69°; C13-C14-B15-O16 -52°; C14-B15-O16-H30 -179°; C3 on C10 equatorial; B15 on C14 equatorial", "delta_e_kj_per_mol": 46.75}